**Bond lengths and angles (calculated, gas phase, atoms numbered as in the SMILES, hydrogens last)**

CCS(=O)(=O)[C@]1(S)CS[C@@](C)(C(F)(F)CCO)O[C@@H]1N:

{"bond": "C1-C2", "length_angstrom": 1.523}
{"bond": "C2-S3", "length_angstrom": 1.779}
{"bond": "S3=O4", "length_angstrom": 1.433}
{"bond": "S3=O5", "length_angstrom": 1.442}
{"bond": "S3-C6", "length_angstrom": 1.828}
{"bond": "C6-S7", "length_angstrom": 1.812}
{"bond": "C6-C8", "length_angstrom": 1.541}
{"bond": "C8-S9", "length_angstrom": 1.802}
{"bond": "S9-C10", "length_angstrom": 1.844}
{"bond": "C10-C11", "length_angstrom": 1.517}
{"bond": "C10-C12", "length_angstrom": 1.543}
{"bond": "C12-F13", "length_angstrom": 1.366}
{"bond": "C12-F14", "length_angstrom": 1.367}
{"bond": "C12-C15", "length_angstrom": 1.514}
{"bond": "C15-C16", "length_angstrom": 1.525}
{"bond": "C16-O17", "length_angstrom": 1.412}
{"bond": "C10-O18", "length_angstrom": 1.417}
{"bond": "O18-C19", "length_angstrom": 1.451}
{"bond": "C19-N20", "length_angstrom": 1.421}
{"bond": "C19-C6", "length_angstrom": 1.542}
{"bond": "C1-H21", "length_angstrom": 1.087}
{"bond": "C1-H22", "length_angstrom": 1.088}
{"bond": "C1-H23", "length_angstrom": 1.087}
{"bond": "C2-H24", "length_angstrom": 1.088}
{"bond": "C2-H25", "length_angstrom": 1.088}
{"bond": "S7-H26", "length_angstrom": 1.339}
{"bond": "C8-H27", "length_angstrom": 1.088}
{"bond": "C8-H28", "length_angstrom": 1.088}
{"bond": "C11-H29", "length_angstrom": 1.088}
{"bond": "C11-H30", "length_angstrom": 1.089}
{"bond": "C11-H31", "length_angstrom": 1.088}
{"bond": "C15-H32", "length_angstrom": 1.089}
{"bond": "C15-H33", "length_angstrom": 1.092}
{"bond": "C16-H34", "length_angstrom": 1.093}
{"bond": "C16-H35", "length_angstrom": 1.088}
{"bond": "O17-H36", "length_angstrom": 0.964}
{"bond": "C19-H37", "length_angstrom": 1.086}
{"bond": "N20-H38", "length_angstrom": 1.010}
{"bond": "N20-H39", "length_angstrom": 1.006}

{"angle": "C1-C2-S3", "value_degrees": 108.6}
{"angle": "C2-S3-O4", "value_degrees": 108.5}
{"angle": "C2-S3-O5", "value_degrees": 107.2}
{"angle": "C2-S3-C6", "value_degrees": 106.4}
{"angle": "O4-S3-O5", "value_degrees": 119.7}
{"angle": "O4-S3-C6", "value_degrees": 107.2}
{"angle": "O5-S3-C6", "value_degrees": 107.2}
{"angle": "S3-C6-S7", "value_degrees": 106.2}
{"angle": "S3-C6-C8", "value_degrees": 107.8}
{"angle": "S3-C6-C19", "value_degrees": 114.3}
{"angle": "S7-C6-C8", "value_degrees": 107.8}
{"angle": "S7-C6-C19", "value_degrees": 110.6}
{"angle": "C8-C6-C19", "value_degrees": 109.9}
{"angle": "C6-C8-S9", "value_degrees": 112.4}

CCS(=O)(=O)[C@H]1C[C@H](S)[C@H](O)[C@@H]1Cl:

{"bond": "C1-C2", "length_angstrom": 1.518}
{"bond": "C2-S3", "length_angstrom": 1.775}
{"bond": "S3=O4", "length_angstrom": 1.434}
{"bond": "S3=O5", "length_angstrom": 1.439}
{"bond": "S3-C6", "length_angstrom": 1.786}
{"bond": "C6-C7", "length_angstrom": 1.549}
{"bond": "C7-C8", "length_angstrom": 1.532}
{"bond": "C8-S9", "length_angstrom": 1.802}
{"bond": "C8-C10", "length_angstrom": 1.524}
{"bond": "C10-O11", "length_angstrom": 1.409}
{"bond": "C10-C12", "length_angstrom": 1.529}
{"bond": "C12-Cl13", "length_angstrom": 1.786}
{"bond": "C12-C6", "length_angstrom": 1.538}
{"bond": "C1-H14", "length_angstrom": 1.087}
{"bond": "C1-H15", "length_angstrom": 1.088}
{"bond": "C1-H16", "length_angstrom": 1.088}
{"bond": "C2-H17", "length_angstrom": 1.091}
{"bond": "C2-H18", "length_angstrom": 1.089}
{"bond": "C6-H19", "length_angstrom": 1.087}
{"bond": "C7-H20", "length_angstrom": 1.087}
{"bond": "C7-H21", "length_angstrom": 1.087}
{"bond": "C8-H22", "length_angstrom": 1.091}
{"bond": "S9-H23", "length_angstrom": 1.338}
{"bond": "C10-H24", "length_angstrom": 1.091}
{"bond": "O11-H25", "length_angstrom": 0.962}
{"bond": "C12-H26", "length_angstrom": 1.089}

{"angle": "C1-C2-S3", "value_degrees": 113.4}
{"angle": "C2-S3-O4", "value_degrees": 108.4}
{"angle": "C2-S3-O5", "value_degrees": 107.8}
{"angle": "C2-S3-C6", "value_degrees": 105.6}
{"angle": "O4-S3-O5", "value_degrees": 119.8}
{"angle": "O4-S3-C6", "value_degrees": 107.4}
{"angle": "O5-S3-C6", "value_degrees": 106.9}
{"angle": "S3-C6-C7", "value_degrees": 108.7}
{"angle": "S3-C6-C12", "value_degrees": 111.9}
{"angle": "C7-C6-C12", "value_degrees": 105.4}
{"angle": "C6-C7-C8", "value_degrees": 104.3}
{"angle": "C7-C8-S9", "value_degrees": 115.6}
{"angle": "C7-C8-C10", "value_degrees": 103.6}
{"angle": "S9-C8-C10", "value_degrees": 115.1}

CCS(=O)(=O)[C@H]1C[C@@H](S)[C@H](O)[C@@H]1Cl:

{"bond": "C1-C2", "length_angstrom": 1.518}
{"bond": "C2-S3", "length_angstrom": 1.784}
{"bond": "S3=O4", "length_angstrom": 1.441}
{"bond": "S3=O5", "length_angstrom": 1.434}
{"bond": "S3-C6", "length_angstrom": 1.787}
{"bond": "C6-C7", "length_angstrom": 1.552}
{"bond": "C7-C8", "length_angstrom": 1.537}
{"bond": "C8-S9", "length_angstrom": 1.817}
{"bond": "C8-C10", "length_angstrom": 1.524}
{"bond": "C10-O11", "length_angstrom": 1.412}
{"bond": "C10-C12", "length_angstrom": 1.529}
{"bond": "C12-Cl13", "length_angstrom": 1.785}
{"bond": "C12-C6", "length_angstrom": 1.533}
{"bond": "C1-H14", "length_angstrom": 1.087}
{"bond": "C1-H15", "length_angstrom": 1.089}
{"bond": "C1-H16", "length_angstrom": 1.086}
{"bond": "C2-H17", "length_angstrom": 1.090}
{"bond": "C2-H18", "length_angstrom": 1.090}
{"bond": "C6-H19", "length_angstrom": 1.088}
{"bond": "C7-H20", "length_angstrom": 1.086}
{"bond": "C7-H21", "length_angstrom": 1.087}
{"bond": "C8-H22", "length_angstrom": 1.088}
{"bond": "S9-H23", "length_angstrom": 1.342}
{"bond": "C10-H24", "length_angstrom": 1.091}
{"bond": "O11-H25", "length_angstrom": 0.962}
{"bond": "C12-H26", "length_angstrom": 1.088}

{"angle": "C1-C2-S3", "value_degrees": 114.5}
{"angle": "C2-S3-O4", "value_degrees": 108.6}
{"angle": "C2-S3-O5", "value_degrees": 107.5}
{"angle": "C2-S3-C6", "value_degrees": 106.6}
{"angle": "O4-S3-O5", "value_degrees": 119.6}
{"angle": "O4-S3-C6", "value_degrees": 107.7}
{"angle": "O5-S3-C6", "value_degrees": 106.2}
{"angle": "S3-C6-C7", "value_degrees": 108.8}
{"angle": "S3-C6-C12", "value_degrees": 114.4}
{"angle": "C7-C6-C12", "value_degrees": 105.5}
{"angle": "C6-C7-C8", "value_degrees": 105.4}
{"angle": "C7-C8-S9", "value_degrees": 113.9}
{"angle": "C7-C8-C10", "value_degrees": 103.6}
{"angle": "S9-C8-C10", "value_degrees": 112.4}

CCS(=O)(=O)[C@H]1c2nncnc2O[C@H]1C(=O)OC:

{"bond": "C1-C2", "length_angstrom": 1.523}
{"bond": "C2-S3", "length_angstrom": 1.770}
{"bond": "S3=O4", "length_angstrom": 1.431}
{"bond": "S3=O5", "length_angstrom": 1.439}
{"bond": "S3-C6", "length_angstrom": 1.815}
{"bond": "C6-C7", "length_angstrom": 1.498}
{"bond": "C7:N8", "length_angstrom": 1.304}
{"bond": "N8:N9", "length_angstrom": 1.356}
{"bond": "N9:C10", "length_angstrom": 1.320}
{"bond": "C10:N11", "length_angstrom": 1.356}
{"bond": "N11:C12", "length_angstrom": 1.298}
{"bond": "C12-O13", "length_angstrom": 1.339}
{"bond": "O13-C14", "length_angstrom": 1.452}
{"bond": "C14-C15", "length_angstrom": 1.522}
{"bond": "C15=O16", "length_angstrom": 1.206}
{"bond": "C15-O17", "length_angstrom": 1.321}
{"bond": "O17-C18", "length_angstrom": 1.437}
{"bond": "C14-C6", "length_angstrom": 1.551}
{"bond": "C12:C7", "length_angstrom": 1.405}
{"bond": "C1-H19", "length_angstrom": 1.087}
{"bond": "C1-H20", "length_angstrom": 1.087}
{"bond": "C1-H21", "length_angstrom": 1.087}
{"bond": "C2-H22", "length_angstrom": 1.088}
{"bond": "C2-H23", "length_angstrom": 1.089}
{"bond": "C6-H24", "length_angstrom": 1.092}
{"bond": "C10-H25", "length_angstrom": 1.080}
{"bond": "C14-H26", "length_angstrom": 1.083}
{"bond": "C18-H27", "length_angstrom": 1.086}
{"bond": "C18-H28", "length_angstrom": 1.083}
{"bond": "C18-H29", "length_angstrom": 1.086}

{"angle": "C1-C2-S3", "value_degrees": 108.6}
{"angle": "C2-S3-O4", "value_degrees": 108.7}
{"angle": "C2-S3-O5", "value_degrees": 109.4}
{"angle": "C2-S3-C6", "value_degrees": 106.8}
{"angle": "O4-S3-O5", "value_degrees": 119.7}
{"angle": "O4-S3-C6", "value_degrees": 105.6}
{"angle": "O5-S3-C6", "value_degrees": 105.8}
{"angle": "S3-C6-C7", "value_degrees": 118.5}
{"angle": "S3-C6-C14", "value_degrees": 116.4}
{"angle": "C7-C6-C14", "value_degrees": 101.0}
{"angle": "C6-C7-N8", "value_degrees": 129.9}
{"angle": "C6-C7-C12", "value_degrees": 107.9}
{"angle": "N8-C7-C12", "value_degrees": 122.2}
{"angle": "C7-N8-N9", "value_degrees": 116.5}

CCS(=O)(=O)CSc1noc(OCOC2CCCCC2)n1:

{"bond": "C1-C2", "length_angstrom": 1.518}
{"bond": "C2-S3", "length_angstrom": 1.774}
{"bond": "S3=O4", "length_angstrom": 1.435}
{"bond": "S3=O5", "length_angstrom": 1.434}
{"bond": "S3-C6", "length_angstrom": 1.791}
{"bond": "C6-S7", "length_angstrom": 1.795}
{"bond": "S7-C8", "length_angstrom": 1.746}
{"bond": "C8:N9", "length_angstrom": 1.305}
{"bond": "N9:O10", "length_angstrom": 1.419}
{"bond": "O10:C11", "length_angstrom": 1.332}
{"bond": "C11-O12", "length_angstrom": 1.312}
{"bond": "O12-C13", "length_angstrom": 1.456}
{"bond": "C13-O14", "length_angstrom": 1.361}
{"bond": "O14-C15", "length_angstrom": 1.447}
{"bond": "C15-C16", "length_angstrom": 1.520}
{"bond": "C16-C17", "length_angstrom": 1.526}
{"bond": "C17-C18", "length_angstrom": 1.526}
{"bond": "C18-C19", "length_angstrom": 1.525}
{"bond": "C19-C20", "length_angstrom": 1.525}
{"bond": "C11:N21", "length_angstrom": 1.297}
{"bond": "N21:C8", "length_angstrom": 1.368}
{"bond": "C20-C15", "length_angstrom": 1.523}
{"bond": "C1-H22", "length_angstrom": 1.088}
{"bond": "C1-H23", "length_angstrom": 1.089}
{"bond": "C1-H24", "length_angstrom": 1.087}
{"bond": "C2-H25", "length_angstrom": 1.088}
{"bond": "C2-H26", "length_angstrom": 1.091}
{"bond": "C6-H27", "length_angstrom": 1.090}
{"bond": "C6-H28", "length_angstrom": 1.087}
{"bond": "C13-H29", "length_angstrom": 1.086}
{"bond": "C13-H30", "length_angstrom": 1.089}
{"bond": "C15-H31", "length_angstrom": 1.094}
{"bond": "C16-H32", "length_angstrom": 1.091}
{"bond": "C16-H33", "length_angstrom": 1.094}
{"bond": "C17-H34", "length_angstrom": 1.091}
{"bond": "C17-H35", "length_angstrom": 1.092}
{"bond": "C18-H36", "length_angstrom": 1.091}
{"bond": "C18-H37", "length_angstrom": 1.095}
{"bond": "C19-H38", "length_angstrom": 1.089}
{"bond": "C19-H39", "length_angstrom": 1.093}
{"bond": "C20-H40", "length_angstrom": 1.090}
{"bond": "C20-H41", "length_angstrom": 1.094}

{"angle": "C1-C2-S3", "value_degrees": 113.5}
{"angle": "C2-S3-O4", "value_degrees": 108.8}
{"angle": "C2-S3-O5", "value_degrees": 107.6}
{"angle": "C2-S3-C6", "value_degrees": 105.2}
{"angle": "O4-S3-O5", "value_degrees": 120.2}
{"angle": "O4-S3-C6", "value_degrees": 105.9}
{"angle": "O5-S3-C6", "value_degrees": 108.0}
{"angle": "S3-C6-S7", "value_degrees": 114.9}
{"angle": "C6-S7-C8", "value_degrees": 98.6}
{"angle": "S7-C8-N9", "value_degrees": 120.0}
{"angle": "S7-C8-N21", "value_degrees": 123.4}
{"angle": "N9-C8-N21", "value_degrees": 116.6}
{"angle": "C8-N9-O10", "value_degrees": 102.1}
{"angle": "N9-O10-C11", "value_degrees": 105.6}

CCS(=O)(=O)c1c(N)c(OC)cn1P(C)C:

{"bond": "C1-C2", "length_angstrom": 1.521}
{"bond": "C2-S3", "length_angstrom": 1.774}
{"bond": "S3=O4", "length_angstrom": 1.440}
{"bond": "S3=O5", "length_angstrom": 1.438}
{"bond": "S3-C6", "length_angstrom": 1.723}
{"bond": "C6:C7", "length_angstrom": 1.385}
{"bond": "C7-N8", "length_angstrom": 1.378}
{"bond": "C7:C9", "length_angstrom": 1.418}
{"bond": "C9-O10", "length_angstrom": 1.356}
{"bond": "O10-C11", "length_angstrom": 1.414}
{"bond": "C9:C12", "length_angstrom": 1.374}
{"bond": "C12:N13", "length_angstrom": 1.378}
{"bond": "N13-P14", "length_angstrom": 1.745}
{"bond": "P14-C15", "length_angstrom": 1.827}
{"bond": "P14-C16", "length_angstrom": 1.830}
{"bond": "N13:C6", "length_angstrom": 1.399}
{"bond": "C1-H17", "length_angstrom": 1.088}
{"bond": "C1-H18", "length_angstrom": 1.087}
{"bond": "C1-H19", "length_angstrom": 1.088}
{"bond": "C2-H20", "length_angstrom": 1.089}
{"bond": "C2-H21", "length_angstrom": 1.090}
{"bond": "N8-H22", "length_angstrom": 1.006}
{"bond": "N8-H23", "length_angstrom": 1.008}
{"bond": "C11-H24", "length_angstrom": 1.092}
{"bond": "C11-H25", "length_angstrom": 1.084}
{"bond": "C11-H26", "length_angstrom": 1.092}
{"bond": "C12-H27", "length_angstrom": 1.073}
{"bond": "C15-H28", "length_angstrom": 1.088}
{"bond": "C15-H29", "length_angstrom": 1.090}
{"bond": "C15-H30", "length_angstrom": 1.091}
{"bond": "C16-H31", "length_angstrom": 1.091}
{"bond": "C16-H32", "length_angstrom": 1.089}
{"bond": "C16-H33", "length_angstrom": 1.090}

{"angle": "C1-C2-S3", "value_degrees": 110.2}
{"angle": "C2-S3-O4", "value_degrees": 107.6}
{"angle": "C2-S3-O5", "value_degrees": 107.5}
{"angle": "C2-S3-C6", "value_degrees": 106.0}
{"angle": "O4-S3-O5", "value_degrees": 119.5}
{"angle": "O4-S3-C6", "value_degrees": 106.5}
{"angle": "O5-S3-C6", "value_degrees": 109.0}
{"angle": "S3-C6-C7", "value_degrees": 126.1}
{"angle": "S3-C6-N13", "value_degrees": 123.8}
{"angle": "C7-C6-N13", "value_degrees": 109.6}
{"angle": "C6-C7-N8", "value_degrees": 129.9}
{"angle": "C6-C7-C9", "value_degrees": 105.8}
{"angle": "N8-C7-C9", "value_degrees": 124.3}
{"angle": "C7-C9-O10", "value_degrees": 120.9}